Calculated positions (Å), relaxed molecules. Atoms in the order of the SMILES, hydrogens last

# NC[C@H](C[SiH3])OC(F)(F)F

Angles: N1–C2–C3 108°, C2–C3–C4 114°, C2–C3–O6 107°, C4–C3–O6 108°, C3–C4–Si5 118°, C3–O6–C7 116°, O6–C7–F8 109°, O6–C7–F9 113°, O6–C7–F10 113°, F8–C7–F9 108°, F8–C7–F10 108°, F9–C7–F10 106°

C3 [C@H]: H15, C4, O6 anticlockwise seen from C2

atom x y z
N1 1.285 0.147 1.615
C2 0.120 -0.643 1.230
C3 -0.193 -0.340 -0.224
C4 -0.665 1.074 -0.468
Si5 0.476 2.485 0.046
O6 -1.260 -1.241 -0.635
C7 -0.900 -2.223 -1.457
F8 -1.955 -2.979 -1.705
F9 0.064 -3.007 -0.946
F10 -0.426 -1.771 -2.628
H11 2.140 -0.304 1.319
H12 1.337 0.260 2.617
H13 -0.732 -0.338 1.838
H14 0.249 -1.721 1.353
H15 0.689 -0.549 -0.834
H16 -1.629 1.212 0.026
H17 -0.847 1.197 -1.538
H18 -0.018 3.663 -0.707
H19 1.869 2.249 -0.375
H20 0.395 2.831 1.474

# C=C(C)/C=C\C=N\c1cccs1

Double bonds: C1=C2, C4=C5, C6=N7
Aromatic bonds: C8:C9, C8:S12, C9:C10, C10:C11, C11:S12

Angles: C1–C2–C3 120°, C1–C2–C4 118°, C3–C2–C4 122°, C2–C4–C5 132°, C4–C5–C6 129°, C5–C6–N7 119°, C6–N7–C8 120°, N7–C8–C9 124°, N7–C8–S12 125°, C9–C8–S12 111°, C8–C9–C10 113°, C9–C10–C11 113°, C10–C11–S12 112°, C8–S12–C11 92°

C4=C5 Z: C2 and C6 on the same side
C6=N7 E: C5 and C8 on opposite sides

atom x y z
C1 -0.394 0.201 4.341
C2 -0.277 0.115 3.005
C3 -1.215 -0.761 2.224
C4 0.782 0.893 2.367
C5 1.139 1.029 1.070
C6 0.549 0.430 -0.105
N7 1.047 0.692 -1.264
C8 0.485 0.124 -2.392
C9 0.946 0.334 -3.666
C10 0.198 -0.363 -4.651
C11 -0.823 -1.092 -4.114
S12 -0.894 -0.948 -2.406
H13 -1.155 -0.350 4.875
H14 0.271 0.825 4.922
H15 -1.905 -1.262 2.899
H16 -1.800 -0.180 1.511
H17 -0.672 -1.524 1.666
H18 1.381 1.456 3.074
H19 1.978 1.677 0.846
H20 -0.306 -0.233 0.000
H21 1.795 0.970 -3.861
H22 0.406 -0.324 -5.708
H23 -1.539 -1.710 -4.628

# COC#CCc1cccs1

Triple bond: C3#C4
Aromatic bonds: C6:C7, C6:S10, C7:C8, C8:C9, C9:S10

Angles: C1–O2–C3 113°, O2–C3–C4 179°, C3–C4–C5 177°, C4–C5–C6 113°, C5–C6–C7 127°, C5–C6–S10 122°, C7–C6–S10 111°, C6–C7–C8 113°, C7–C8–C9 112°, C8–C9–S10 112°, C6–S10–C9 92°

atom x y z
C1 -0.546 -1.396 3.458
O2 -1.759 -1.392 2.688
C3 -1.559 -1.120 1.429
C4 -1.380 -0.878 0.263
C5 -1.166 -0.512 -1.139
C6 -0.012 0.432 -1.335
C7 0.886 0.442 -2.365
C8 1.821 1.512 -2.275
C9 1.611 2.291 -1.175
S10 0.285 1.728 -0.246
H11 -0.838 -1.624 4.476
H12 -0.073 -0.418 3.406
H13 0.131 -2.157 3.076
H14 -0.981 -1.402 -1.741
H15 -2.081 -0.056 -1.526
H16 0.879 -0.292 -3.157
H17 2.615 1.685 -2.984
H18 2.167 3.154 -0.854